# Conformers of CN[C@]12CC[C@@H]1C[C@](/C(=N/O)C(=O)OC)(P(C)C)[C@]2(NO)C(C)=O, computed (gas phase, atoms numbered as in the SMILES, hydrogens last, ±0.4 kJ/mol)

conformer,shape,relative energy (kJ/mol)
1,C1-N2-C3-C4 -59°; C7-C8-C9-N10 173°; C9-N10-O11-H36 -178°; C8-C9-C12-O13 -92°; C9-C12-O14-C15 179°; hydrogen bond N20-H···N10 2.20 Å,0.0
2,C1-N2-C3-C4 -64°; C7-C8-C9-N10 174°; C9-N10-O11-H36 -175°; C8-C9-C12-O13 -92°; C9-C12-O14-C15 178°; hydrogen bond O21-H···N10 1.85 Å,16.0
3,C1-N2-C3-C4 -43°; C7-C8-C9-N10 178°; C9-N10-O11-H36 177°; C8-C9-C12-O13 79°; C9-C12-O14-C15 -178°; hydrogen bond N20-H···N10 2.20 Å; hydrogen bond O21-H···O24 2.01 Å,17.6
4,C1-N2-C3-C4 -59°; C7-C8-C9-N10 -173°; C9-N10-O11-H36 -177°; C8-C9-C12-O13 82°; C9-C12-O14-C15 -177°; hydrogen bond O21-H···N10 1.89 Å,17.9
5,C1-N2-C3-C4 -64°; C7-C8-C9-N10 17°; C9-N10-O11-H36 -177°; C8-C9-C12-O13 -51°; C9-C12-O14-C15 -3°; hydrogen bond N20-H···O13 2.03 Å,31.7